Conformers (computed, isolated molecules, atoms numbered as in the SMILES, hydrogens last, from a machine-learned potential, ±0.4 kJ/mol):

**COc1nnc2nnccc2c1S[C@@H]1C[C@H]1NC(=O)c1nnco1**

conformer,shape,relative energy (kJ/mol)
1,C1-O2-C3-N4 7°; C11-C12-S13-C14 -128°; C12-S13-C14-C15 138°; C15-C16-N17-C18 147°; C16-N17-C18-O19 -4°,0.00
2,C1-O2-C3-N4 -3°; C11-C12-S13-C14 -144°; C12-S13-C14-C15 125°; C15-C16-N17-C18 -68°; C16-N17-C18-O19 4°,6.40
3,C1-O2-C3-N4 0°; C11-C12-S13-C14 -137°; C12-S13-C14-C15 148°; C15-C16-N17-C18 148°; C16-N17-C18-O19 -165°,7.20
4,C1-O2-C3-N4 1°; C11-C12-S13-C14 134°; C12-S13-C14-C15 -57°; C15-C16-N17-C18 148°; C16-N17-C18-O19 -3°,9.90

**C[C@@H]1C[C@@H](Cl)CC[C@H]1Oc1ccccn1**

conformer,shape,relative energy (kJ/mol)
1,C7-C8-O9-C10 -82°; C8-O9-C10-C11 179°; C1 on C2 equatorial; Cl5 on C4 axial; O9 on C8 equatorial,0.00
2,C7-C8-O9-C10 -130°; C8-O9-C10-C11 180°; C1 on C2 equatorial; Cl5 on C4 axial; O9 on C8 equatorial,4.17
3,C7-C8-O9-C10 -158°; C8-O9-C10-C11 -179°; C1 on C2 axial; Cl5 on C4 equatorial; O9 on C8 axial,4.99
4,C7-C8-O9-C10 -79°; C8-O9-C10-C11 178°; C1 on C2 axial; Cl5 on C4 equatorial; O9 on C8 axial,5.68